# Conformers, calculated (isolated molecules, atoms numbered as in the SMILES, hydrogens last, ±0.4 kJ/mol)

## NCC/C=C/C(N)=O

conformer	shape	energy above the lowest (kJ/mol)
1	H9-N1-C2-C3 179°; N1-C2-C3-C4 66°; C2-C3-C4-C5 -114°; C4-C5-C6-N7 178°; C5-C6-N7-H17 -2°	0.00
2	H9-N1-C2-C3 176°; N1-C2-C3-C4 179°; C2-C3-C4-C5 119°; C4-C5-C6-N7 -180°; C5-C6-N7-H17 3°	3.91
3	H9-N1-C2-C3 -170°; N1-C2-C3-C4 -62°; C2-C3-C4-C5 -114°; C4-C5-C6-N7 178°; C5-C6-N7-H17 -8°	4.04
4	H9-N1-C2-C3 -59°; N1-C2-C3-C4 178°; C2-C3-C4-C5 117°; C4-C5-C6-N7 -180°; C5-C6-N7-H17 0°	4.42
5	H9-N1-C2-C3 -63°; N1-C2-C3-C4 61°; C2-C3-C4-C5 115°; C4-C5-C6-N7 -180°; C5-C6-N7-H17 -179°	4.86

18
NCC/C=C/C(N)=O conformer 1, 0.00 kJ/mol
N -0.0101 -1.5144 -1.9310
C -0.1970 -0.1312 -2.3580
C -0.8653 0.6687 -1.2430
C 0.0268 0.7824 -0.0522
C -0.2199 0.2436 1.1424
C 0.7605 0.3875 2.2516
N 0.3653 -0.1717 3.4283
O 1.8344 0.9482 2.1303
H 0.4178 -2.0571 -2.6684
H 0.6192 -1.5501 -1.1387
H 0.7351 0.3707 -2.6446
H -0.8477 -0.1322 -3.2319
H -1.0921 1.6683 -1.6201
H -1.8028 0.1831 -0.9712
H 0.9656 1.3161 -0.1700
H -1.1360 -0.3070 1.3240
H -0.5295 -0.6073 3.5324
H 0.9759 -0.0977 4.2202

18
NCC/C=C/C(N)=O conformer 2, 3.91 kJ/mol
N 1.9943 1.2053 -2.5007
C 0.7742 0.6841 -1.8908
C 0.8397 0.8610 -0.3786
C -0.3933 0.3624 0.2960
C -0.4209 -0.6179 1.1994
C -1.7095 -1.0514 1.8015
N -1.5964 -2.0602 2.7089
O -2.7849 -0.5601 1.5121
H 1.9924 1.0350 -3.4971
H 2.0426 2.2087 -2.3794
H 0.7071 -0.3788 -2.1234
H -0.1423 1.1541 -2.2666
H 0.9593 1.9275 -0.1627
H 1.7248 0.3524 0.0034
H -1.3440 0.8128 0.0287
H 0.4922 -1.1129 1.5102
H -0.7077 -2.4367 2.9733
H -2.4277 -2.3852 3.1658

18
NCC/C=C/C(N)=O conformer 3, 4.04 kJ/mol
N -0.8717 -0.3045 2.7134
C 0.3664 -0.8103 2.1264
C 0.9711 0.2210 1.1754
C 0.0665 0.5262 0.0289
C 0.3289 0.2386 -1.2468
C -0.6606 0.5603 -2.3090
N -0.2550 0.2501 -3.5724
O -1.7540 1.0450 -2.0827
H -1.1813 -0.9137 3.4577
H -1.6130 -0.2944 2.0253
H 1.0718 -0.9881 2.9378
H 0.2402 -1.7568 1.5883
H 1.1523 1.1343 1.7452
H 1.9287 -0.1488 0.8055
H -0.8835 1.0065 0.2376
H 1.2638 -0.2314 -1.5314
H 0.6826 -0.0429 -3.7645
H -0.8533 0.5088 -4.3348

18
NCC/C=C/C(N)=O conformer 4, 4.42 kJ/mol
N 2.9381 -1.8544 0.3245
C 1.5611 -1.4334 0.5392
C 0.9375 -0.6237 -0.6035
C -0.4833 -0.2703 -0.3201
C -0.9490 0.9718 -0.1839
C -2.3840 1.2084 0.1268
N -2.7290 2.5210 0.2347
O -3.1942 0.3126 0.2755
H 3.0079 -2.4216 -0.5102
H 3.5342 -1.0501 0.1792
H 1.5240 -0.8444 1.4562
H 0.9578 -2.3243 0.7189
H 0.9887 -1.2236 -1.5167
H 1.5264 0.2802 -0.7736
H -1.1946 -1.0797 -0.1888
H -0.2938 1.8278 -0.3019
H -2.0631 3.2565 0.1065
H -3.6846 2.7472 0.4370

## NCC/C=C\C(N)=O

conformer	shape	energy above the lowest (kJ/mol)
1	H9-N1-C2-C3 76°; N1-C2-C3-C4 -60°; C2-C3-C4-C5 104°; C4-C5-C6-N7 -41°; C5-C6-N7-H17 -176°; hydrogen bond N7-H···N1 2.06 Å	0.00
2	H9-N1-C2-C3 152°; N1-C2-C3-C4 -77°; C2-C3-C4-C5 106°; C4-C5-C6-N7 -42°; C5-C6-N7-H17 -11°; hydrogen bond N7-H···N1 2.05 Å	7.49
3	H9-N1-C2-C3 68°; N1-C2-C3-C4 -62°; C2-C3-C4-C5 101°; C4-C5-C6-N7 162°; C5-C6-N7-H17 -14°	8.69
4	H9-N1-C2-C3 -176°; N1-C2-C3-C4 179°; C2-C3-C4-C5 91°; C4-C5-C6-N7 166°; C5-C6-N7-H17 -15°	12.04
5	H9-N1-C2-C3 71°; N1-C2-C3-C4 62°; C2-C3-C4-C5 93°; C4-C5-C6-N7 166°; C5-C6-N7-H17 -173°	13.64

18
NCC/C=C\C(N)=O conformer 1, 0.00 kJ/mol
N 0.8121 0.7449 -1.4739
C -0.4214 1.4478 -1.1048
C -0.9634 0.9026 0.2155
C -1.2662 -0.5619 0.1251
C -0.5546 -1.5774 0.6279
C 0.6792 -1.5103 1.4683
N 1.6116 -0.5852 1.1341
O 0.8127 -2.2788 2.4074
H 0.5865 -0.1733 -1.8371
H 1.2903 1.2389 -2.2148
H -0.1826 2.5033 -0.9808
H -1.1943 1.3757 -1.8769
H -0.2437 1.0994 1.0071
H -1.8827 1.4391 0.4574
H -2.1743 -0.8189 -0.4117
H -0.9303 -2.5866 0.5250
H 2.4642 -0.5968 1.6642
H 1.5569 -0.0625 0.2679

18
NCC/C=C\C(N)=O conformer 2, 7.49 kJ/mol
N -1.1090 0.1830 -1.5664
C -0.9690 -1.1836 -1.0429
C -0.4279 -1.1706 0.3882
C 1.0484 -0.9140 0.4382
C 1.6966 0.1920 0.8165
C 1.1093 1.4728 1.3057
N 0.0180 1.9228 0.6386
O 1.6114 2.0667 2.2459
H -1.0121 0.1920 -2.5717
H -2.0384 0.5307 -1.3680
H -1.9164 -1.7274 -1.0671
H -0.2732 -1.7251 -1.6841
H -0.9784 -0.4373 0.9769
H -0.6157 -2.1507 0.8317
H 1.6635 -1.7594 0.1451
H 2.7775 0.1819 0.8568
H -0.2615 1.4937 -0.2353
H -0.3232 2.8325 0.8920

18
NCC/C=C\C(N)=O conformer 3, 8.69 kJ/mol
N -0.1873 1.3712 1.8391
C -1.1399 1.7322 0.8007
C -1.2720 0.7259 -0.3575
C 0.0143 0.5664 -1.0963
C 0.9030 -0.4300 -0.9907
C 0.7537 -1.6220 -0.1150
N 1.5702 -2.6599 -0.4579
O 0.0070 -1.6920 0.8471
H 0.7524 1.4070 1.4653
H -0.3304 0.4025 2.0998
H -0.8626 2.7128 0.4090
H -2.1230 1.8446 1.2585
H -2.0302 1.0985 -1.0506
H -1.6043 -0.2281 0.0431
H 0.2680 1.3691 -1.7818
H 1.7955 -0.3986 -1.6042
H 2.0460 -2.6726 -1.3393
H 1.4397 -3.5270 0.0306

18
NCC/C=C\C(N)=O conformer 4, 12.04 kJ/mol
N -1.2409 -1.4482 2.3594
C -0.7212 -1.4141 0.9945
C 0.5703 -0.6008 0.9666
C 1.1559 -0.5588 -0.4085
C 0.9199 0.3519 -1.3612
C 0.0159 1.5184 -1.2024
N 0.1599 2.4694 -2.1724
O -0.8151 1.6303 -0.3172
H -2.0640 -2.0335 2.4052
H -1.5372 -0.5179 2.6276
H -1.4150 -0.9791 0.2694
H -0.5143 -2.4405 0.6861
H 1.2812 -1.0600 1.6537
H 0.3471 0.4057 1.3137
H 1.8295 -1.3685 -0.6685
H 1.4184 0.2504 -2.3173
H 0.9586 2.4691 -2.7767
H -0.3490 3.3262 -2.0521

## C=C(C)CC[C@@H](Br)CC#N

conformer	shape	energy above the lowest (kJ/mol)
1	C1-C2-C4-C5 121°; C2-C4-C5-C6 -55°; C4-C5-C6-Br7 178°; C5-C6-C8-C9 -50°	0.00
2	C1-C2-C4-C5 14°; C2-C4-C5-C6 68°; C4-C5-C6-Br7 69°; C5-C6-C8-C9 64°	0.11
3	C1-C2-C4-C5 -111°; C2-C4-C5-C6 60°; C4-C5-C6-Br7 65°; C5-C6-C8-C9 -54°	0.41
4	C1-C2-C4-C5 113°; C2-C4-C5-C6 -179°; C4-C5-C6-Br7 66°; C5-C6-C8-C9 64°	1.79
5	C1-C2-C4-C5 106°; C2-C4-C5-C6 174°; C4-C5-C6-Br7 -69°; C5-C6-C8-C9 57°	3.46

## COc1cc(P(C)C)on1

conformer	shape	energy above the lowest (kJ/mol)
1	C1-O2-C3-C4 180°; C4-C5-P6-C7 130°	0.00
2	C1-O2-C3-C4 -180°; C4-C5-P6-C7 50°	8.76
3	C1-O2-C3-C4 0°; C4-C5-P6-C7 130°	15.60
4	C1-O2-C3-C4 0°; C4-C5-P6-C7 168°	21.64

## C=C(C)c1cccc(/C=C/C(=O)OC)c1

conformer	shape	energy above the lowest (kJ/mol)
1	C1-C2-C4-C5 26°; C7-C8-C9-C10 -174°; C9-C10-C11-O12 2°; C10-C11-O13-C14 180°	0.00
2	C1-C2-C4-C5 -24°; C7-C8-C9-C10 -174°; C9-C10-C11-O12 1°; C10-C11-O13-C14 180°	0.04
3	C1-C2-C4-C5 154°; C7-C8-C9-C10 7°; C9-C10-C11-O12 2°; C10-C11-O13-C14 -180°	0.14
4	C1-C2-C4-C5 152°; C7-C8-C9-C10 -172°; C9-C10-C11-O12 1°; C10-C11-O13-C14 -180°	0.38
5	C1-C2-C4-C5 26°; C7-C8-C9-C10 -8°; C9-C10-C11-O12 180°; C10-C11-O13-C14 -180°	3.05

## C=C(C)c1cccc(/C=C\C(=O)OC)c1

conformer	shape	energy above the lowest (kJ/mol)
1	C1-C2-C4-C5 -152°; C7-C8-C9-C10 151°; C9-C10-C11-O12 -1°; C10-C11-O13-C14 178°	0.00
2	C1-C2-C4-C5 -151°; C7-C8-C9-C10 6°; C9-C10-C11-O12 -3°; C10-C11-O13-C14 180°	1.98
3	C1-C2-C4-C5 33°; C7-C8-C9-C10 148°; C9-C10-C11-O12 132°; C10-C11-O13-C14 179°	3.90
4	C1-C2-C4-C5 -154°; C7-C8-C9-C10 141°; C9-C10-C11-O12 151°; C10-C11-O13-C14 179°	4.16